Proton affinities of CC(Cc1ccccc1)CS(C)(=O)=O (calculated, gas phase, 298.15 K, machine-learned potential, ±0.6 kcal/mol):

| ion formed | atom | proton affinity (kcal/mol) |
| --- | --- | --- |
| CC(Cc1ccccc1)CS(C)(=O)=[OH+] | O | 204.0 |